# Vibrations, computed (gas phase, harmonic)

## CN(C)[C@@H]1[C@@H]([P@](C)CN)[C@H](Cl)[C@@H](NC(=O)c2ncco2)N1C, C13H23ClN5O2P

Frequencies (harmonic, cm-1): 20, 31, 35, 42, 53, 78, 80, 91, 100, 124, 124, 146, 169, 178, 184, 189, 201, 207, 232, 235, 240, 247, 263, 285, 295, 316, 322, 343, 371, 389, 408, 477, 501, 549, 593, 606, 624, 649, 673, 683, 709, 727, 779, 789, 800, 816, 837, 857, 877, 878, 896, 911, 928, 931, 944, 965, 991, 1015, 1043, 1071, 1075, 1079, 1092, 1106, 1115, 1123, 1125, 1146, 1150, 1159, 1179, 1183, 1196, 1210, 1230, 1264, 1271, 1276, 1295, 1308, 1320, 1328, 1332, 1356, 1364, 1365, 1392, 1417, 1423, 1448, 1464, 1465, 1470, 1478, 1486, 1491, 1496, 1499, 1513, 1517, 1532, 1534, 1553, 1593, 1653, 1756, 2908, 2968, 2976, 2979, 2989, 3030, 3059, 3065, 3078, 3085, 3095, 3111, 3118, 3126, 3132, 3132, 3135, 3142, 3277, 3308, 3498, 3528, 3587
Zero-point energy: 977 kJ/mol
Entropy at 298.15 K (vibrations below 60 cm^-1 counted as 60): 692.0 J/(mol K)
Rotational constants (GHz): 0.309, 0.166, 0.148

## CN(C)[C@@H]1[C@@H](S(N)(=O)=O)CCC[C@@]2(S(N)(=O)=O)[C@H](CN)[C@@]12Cl, C11H23ClN4O4S2

Frequencies (harmonic, cm-1): 38, 65, 70, 78, 89, 108, 121, 138, 157, 164, 176, 185, 209, 226, 229, 252, 259, 262, 272, 282, 288, 296, 306, 313, 319, 344, 368, 376, 406, 422, 438, 453, 464, 494, 504, 510, 526, 538, 561, 589, 624, 631, 666, 691, 709, 756, 758, 804, 836, 859, 888, 898, 899, 909, 935, 960, 990, 1020, 1033, 1046, 1061, 1076, 1082, 1088, 1101, 1118, 1124, 1137, 1149, 1162, 1177, 1185, 1187, 1190, 1198, 1217, 1237, 1259, 1268, 1281, 1314, 1329, 1332, 1334, 1352, 1372, 1396, 1398, 1405, 1407, 1418, 1432, 1451, 1462, 1478, 1485, 1492, 1499, 1501, 1512, 1515, 1520, 1530, 1554, 1608, 1657, 2964, 3004, 3013, 3051, 3064, 3066, 3067, 3073, 3080, 3096, 3106, 3107, 3112, 3113, 3121, 3151, 3158, 3363, 3493, 3501, 3577, 3619, 3623
Zero-point energy: 977 kJ/mol
Entropy at 298.15 K (vibrations below 60 cm^-1 counted as 60): 651.5 J/(mol K)
Rotational constants (GHz): 0.399, 0.183, 0.155

## CN(C)[C@@H]1[C@@H](S(N)(=O)=O)CCC[C@]2(S(N)(=O)=O)[C@H](CN)[C@]12Cl, C11H23ClN4O4S2

Frequencies (harmonic, cm-1): 50, 55, 82, 85, 108, 112, 119, 135, 139, 168, 176, 199, 211, 218, 227, 234, 244, 250, 258, 278, 286, 294, 295, 318, 328, 335, 369, 389, 400, 405, 413, 448, 454, 466, 488, 497, 513, 527, 558, 571, 621, 632, 646, 682, 728, 757, 797, 816, 830, 840, 872, 885, 902, 917, 920, 948, 962, 977, 1031, 1045, 1057, 1071, 1076, 1087, 1098, 1108, 1111, 1123, 1129, 1152, 1184, 1187, 1195, 1206, 1211, 1233, 1237, 1260, 1282, 1299, 1308, 1313, 1353, 1355, 1382, 1390, 1397, 1402, 1408, 1412, 1414, 1416, 1446, 1461, 1474, 1478, 1491, 1495, 1500, 1506, 1517, 1525, 1546, 1580, 1590, 1661, 2951, 2963, 2972, 2997, 3044, 3058, 3072, 3078, 3090, 3092, 3095, 3111, 3132, 3138, 3145, 3148, 3157, 3496, 3522, 3528, 3587, 3630, 3640
Zero-point energy: 977 kJ/mol
Entropy at 298.15 K (vibrations below 60 cm^-1 counted as 60): 652.1 J/(mol K)
Rotational constants (GHz): 0.311, 0.235, 0.187